Dissociation curves of C=C(C)CCBr and c1ccsc1, Br···C, computed (isolated molecules, molecules kept rigid in the shapes that they have in contact, zero with the same shapes far apart, ±0.4 kJ/mol):

| distance (Å) | energy (kJ/mol) |
| --- | --- |
| 3.44 | -11 |
| 3.64 | -19 |
| 3.84 | -21 |
| 4.04 | -20 |
| 4.24 | -18 |
| 4.54 | -14 |
| 4.84 | -11 |
| 5.34 | -7 |
| 5.84 | -4 |
| 6.84 | -2 |
| 7.84 | -1 |
| 9.84 | 0 |